Torsional energies, computed (isolated molecules, the rest relaxed at each angle, atoms numbered as in the SMILES, hydrogens last, from a machine-learned potential, ±0.1 kcal/mol)

O=[N+]([O-])c1ncccn1:

O1-N2-C4-N5 angle (degrees)  torsional energy (kcal/mol)
0                            0.7
15                           0.5
30                           0.2
45                           0.0
60                           0.0
75                           0.1
90                           0.1
105                          0.1
120                          0.0
135                          0.0
150                          0.2
165                          0.5
180                          0.7
195                          0.5
210                          0.2
225                          0.0
240                          0.0
255                          0.1
270                          0.1
285                          0.1
300                          0.0
315                          0.0
330                          0.2
345                          0.5

O=C=NCCl:

C2-N3-C4-Cl5 angle (degrees)  torsional energy (kcal/mol)
0                             0.0
15                            0.0
30                            0.0
45                            0.1
60                            0.2
75                            0.4
90                            0.7
105                           1.0
120                           1.4
135                           1.7
150                           2.0
165                           2.1
180                           2.2
195                           2.1
210                           2.0
225                           1.7
240                           1.4
255                           1.0
270                           0.7
285                           0.4
300                           0.2
315                           0.1
330                           0.0
345                           0.0